# Enthalpies of isomers (computed, gas phase, 298.15 K)

## C18H33N3O (±0.3 kcal/mol)

isomer: enthalpy above the lowest of these (kcal/mol)
O=C(N[C@H]1CCC[C@@H]2NCNCC[C@H]21)C1CCCCCCC1: 1.4
O=C(N[C@H]1CCC[C@H]2NCNCC[C@@H]21)C1CCCCCCC1: 0.3
O=C(N[C@H]1CCC[C@H]2NCNCC[C@H]21)C1CCCCCCC1: 0.3
O=C(N[C@H]1CCC[C@@H]2NCNCC[C@@H]21)C1CCCCCCC1: 0.0

## C14H16N4S (±0.3 kcal/mol)

c1cc2c(cn1)[C@H](CN[C@H]1CCc3nc[nH]c3S1)C2: 0.0
c1cc2c(cn1)[C@H](CN[C@@H]1CCc3nc[nH]c3S1)C2: 0.6

## C7H12O4S (±0.2 kcal/mol)

COC(=O)[C@H]1CC[C@@H]1S(C)(=O)=O: 0.0
COC(=O)[C@H]1CC[C@H]1S(C)(=O)=O: 1.6

## C10H12O2 (±0.2 kcal/mol)

C#C[C@H]1CCC(=O)[C@@H](C(C)=O)C1: 0.5
C#C[C@H]1CCC(=O)[C@H](C(C)=O)C1: 0.0

## C8H18N2 (±0.5 kcal/mol)

CC(C)[C@H]1CCN(CN)C1: 11.4
CC(C)[C@H]1CC[C@H](N)CN1: 3.7
CC(C)(C)N1CCNCC1: 16.3
CC(C)(C)N1CC[C@H](N)C1: 11.3
CC(C)N1CC[C@H](CN)C1: 13.5
CCC1(NN)CCCCC1: 22.0
NC[C@@H]1CC[C@@H](CN)CC1: 2.6
CN(C)[C@H]1CCC[C@@H]1CN: 18.3
CCN1CCN(CC)CC1: 19.4
CC(C)[C@H]1CCC[C@@H](N)N1: 0.0
CN(C)C/C=C/CN(C)C: 42.6
CC(C)(C)C/N=C/CCN: 12.8

## C4H8N2O3S (±0.5 kcal/mol)

CS(=O)(=O)CC(=N)C(N)=O: 0.0
CS(=O)(=O)[C@H]1CN1C(N)=O: 19.5
C[S@](=O)C/C(=N\O)C(N)=O: 36.8
CS(=O)(=O)[C@](N)(C#N)CO: 20.0
CS(=O)(=O)[C@H]1N[C@@H]1C(N)=O: 18.6
CS(=O)(=O)C[C@](N)(O)C#N: 14.4

## C6H13OPS (±0.19 kcal/mol)

CSC/C=C/P(C)(C)=O: 0.0
CSC/C=C\P(C)(C)=O: 0.0

## C8H13F3O2 (±0.6 kcal/mol)

CC(C)(C)C/C(O)=C/OC(F)(F)F: 20.9
CC(=O)OCCCCCC(F)(F)F: 0.0
CC(C)(C)COC(=O)CC(F)(F)F: 0.2
C=C(C)CC(OC)(OC)C(F)(F)F: 44.7
CC(C)(C)/C=C/[C@H](O)OC(F)(F)F: 20.2
CC(C)(C)CC(=O)OCC(F)(F)F: 1.8
CC(C)[C@H](CC=O)COC(F)(F)F: 17.4
COC(=O)CCCCCC(F)(F)F: 2.2